## Proton affinities, computed (isolated molecules, 298.15 K, machine-learned potential, ±0.02 eV)

### CN(C)c1ccc(C(N)=O)o1

ion formed	atom	proton affinity (eV)
CN(C)c1ccc(C(N)=[OH+])o1	O	9.712
C[NH+](C)c1ccc(C(N)=O)o1	N	9.190

### CN(C)c1ccc(CN)o1

ion formed	atom	proton affinity (eV)
CN(C)c1ccc(C[NH3+])o1	N	9.706
C[NH+](C)c1ccc(CN)o1	N	9.529

### CN(C)c1ccc(Cl)o1

ion formed	atom	proton affinity (eV)
C[NH+](C)c1ccc(Cl)o1	N	9.292